## Computed proton affinities (gas phase, 298.15 K, machine-learned potential, ±0.5 kcal/mol)

### CC(C)(C)c1ccc2cccc(CO)c2c1

| ion formed | atom | proton affinity (kcal/mol) |
| --- | --- | --- |
| CC(C)(C)c1ccc2cccc(C[OH2+])c2c1 | O | 196.0 |

### CSc1cnc(C2CC2)cn1

| ion formed | atom | proton affinity (kcal/mol) |
| --- | --- | --- |
| CSc1c[nH+]c(C2CC2)cn1 | N | 219.0 |
| CSc1cnc(C2CC2)c[nH+]1 | N | 218.3 |
| C[SH+]c1cnc(C2CC2)cn1 | S | 196.4 |

### CN(C)C(Cl)CC(F)(F)F

| ion formed | atom | proton affinity (kcal/mol) |
| --- | --- | --- |
| C[NH+](C)C(Cl)CC(F)(F)F | N | 212.4 |

### CC(=N)OCC(N)=O

| ion formed | atom | proton affinity (kcal/mol) |
| --- | --- | --- |
| CC(=[NH2+])OCC(N)=O | N | 227.8 |

### CC(=O)COC(=O)c1cccc(C(=O)O)c1

| ion formed | atom | proton affinity (kcal/mol) |
| --- | --- | --- |
| CC(=O)COC(=[OH+])c1cccc(C(=O)O)c1 | O | 206.5 |
| CC(=O)COC(=O)c1cccc(C(O)=[OH+])c1 | O | 198.4 |
| CC(=O)C[OH+]C(=O)c1cccc(C(=O)O)c1 | O | 190.3 |

### NC(Oc1ccccc1)C(=O)O

| ion formed | atom | proton affinity (kcal/mol) |
| --- | --- | --- |
| [NH3+]C(Oc1ccccc1)C(=O)O | N | 212.5 |
| NC(Oc1ccccc1)C(O)=[OH+] | O | 200.2 |
| NC([OH+]c1ccccc1)C(=O)O | O | 195.4 |

### CC(=O)OC1CCN(Cc2ccccc2)CC1

| ion formed | atom | proton affinity (kcal/mol) |
| --- | --- | --- |
| CC(=O)OC1CC[NH+](Cc2ccccc2)CC1 | N | 232.6 |
| CC(=[OH+])OC1CCN(Cc2ccccc2)CC1 | O | 202.9 |

### C#Cc1cccc(OCN)c1

| ion formed | atom | proton affinity (kcal/mol) |
| --- | --- | --- |
| C#Cc1cccc(OC[NH3+])c1 | N | 210.8 |

### NC(=O)N1CCC(O)C1

| ion formed | atom | proton affinity (kcal/mol) |
| --- | --- | --- |
| NC(=[OH+])N1CCC(O)C1 | O | 221.8 |

### CC(=O)Oc1nc(C=O)c[nH]1

| ion formed | atom | proton affinity (kcal/mol) |
| --- | --- | --- |
| CC(=O)Oc1[nH]cc(C=O)[nH+]1 | N | 222.1 |
| CC(=O)Oc1nc(C=[OH+])c[nH]1 | O | 212.0 |

### CS(=O)COC=Cc1ccncc1

| ion formed | atom | proton affinity (kcal/mol) |
| --- | --- | --- |
| CS(=O)COC=Cc1cc[nH+]cc1 | N | 235.4 |
| CS(=[OH+])COC=Cc1ccncc1 | O | 212.1 |

### CCS(=O)(=O)NCC#N

| ion formed | atom | proton affinity (kcal/mol) |
| --- | --- | --- |
| CCS(=O)(=[OH+])NCC#N | O | 188.2 |
| CCS(=O)(=O)NCC#[NH+] | N | 187.7 |